Effects of one substituent, computed (isolated molecules, 298.15 K, ±2 kJ/mol)

Bond dissociation enthalpy

substituent: molecule; product; bond dissociation enthalpy (kJ/mol)
- methylsulfonyl: CC(C)(CCc1ccccc1)S(C)(=O)=O; CC(C)([CH]Cc1ccccc1)S(C)(=O)=O + [H]; 399.8
- bromo: CC(C)(Br)CCc1ccccc1; CC(C)(Br)[CH]Cc1ccccc1 + [H]; 404.8
- acetyl: CC(=O)C(C)(C)CCc1ccccc1; CC(=O)C(C)(C)[CH]Cc1ccccc1 + [H]; 408.5
- mercapto: CC(C)(S)CCc1ccccc1; CC(C)(S)[CH]Cc1ccccc1 + [H]; 409.4
- tert-butyl: CC(C)(C)C(C)(C)CCc1ccccc1; CC(C)(C)C(C)(C)[CH]Cc1ccccc1 + [H]; 409.8
- chloro: CC(C)(Cl)CCc1ccccc1; CC(C)(Cl)[CH]Cc1ccccc1 + [H]; 411.4
- hydroxymethyl: CC(C)(CO)CCc1ccccc1; CC(C)([CH]Cc1ccccc1)CO + [H]; 411.4
- dimethylamino: CN(C)C(C)(C)CCc1ccccc1; CN(C)C(C)(C)[CH]Cc1ccccc1 + [H]; 412.2
- methoxy: COC(C)(C)CCc1ccccc1; COC(C)(C)[CH]Cc1ccccc1 + [H]; 413.3
- isopropyl: CC(C)C(C)(C)CCc1ccccc1; CC(C)C(C)(C)[CH]Cc1ccccc1 + [H]; 415.2
- carbamoyl: CC(C)(CCc1ccccc1)C(N)=O; CC(C)([CH]Cc1ccccc1)C(N)=O + [H]; 415.3
- methoxycarbonyl: COC(=O)C(C)(C)CCc1ccccc1; COC(=O)C(C)(C)[CH]Cc1ccccc1 + [H]; 415.7
- cyclopropyl: CC(C)(CCc1ccccc1)C1CC1; CC(C)([CH]Cc1ccccc1)C1CC1 + [H]; 416.4
- hydroxy: CC(C)(O)CCc1ccccc1; CC(C)(O)[CH]Cc1ccccc1 + [H]; 416.5
- trifluoromethyl: CC(C)(CCc1ccccc1)C(F)(F)F; CC(C)([CH]Cc1ccccc1)C(F)(F)F + [H]; 416.5
- ethyl: CCC(C)(C)CCc1ccccc1; CCC(C)(C)[CH]Cc1ccccc1 + [H]; 416.5
- cyano: CC(C)(C#N)CCc1ccccc1; CC(C)(C#N)[CH]Cc1ccccc1 + [H]; 417.0
- ethynyl: C#CC(C)(C)CCc1ccccc1; C#CC(C)(C)[CH]Cc1ccccc1 + [H]; 418.7
- amino: CC(C)(N)CCc1ccccc1; CC(C)(N)[CH]Cc1ccccc1 + [H]; 418.8
- fluoro: CC(C)(F)CCc1ccccc1; CC(C)(F)[CH]Cc1ccccc1 + [H]; 420.1

- hydroxy: Oc1cccc2cc(S)[nH]c12; Oc1cccc2c1[N]C(S)=C2 + [H]; 358.4
- tert-butyl: CC(C)(C)c1cccc2cc(S)[nH]c12; CC(C)(C)c1cccc2c1[N]C(S)=C2 + [H]; 365.4
- acetamido: CC(=O)Nc1cccc2cc(S)[nH]c12; CC(=O)Nc1cccc2c1[N]C(S)=C2 + [H]; 365.8
- dimethylamino: CN(C)c1cccc2cc(S)[nH]c12; CN(C)c1cccc2c1[N]C(S)=C2 + [H]; 366.4
- ethyl: CCc1cccc2cc(S)[nH]c12; CCc1cccc2c1[N]C(S)=C2 + [H]; 368.5
- cyclopropyl: Sc1cc2cccc(C3CC3)c2[nH]1; SC1=Cc2cccc(C3CC3)c2[N]1 + [H]; 369.3
- methyl: Cc1cccc2cc(S)[nH]c12; Cc1cccc2c1[N]C(S)=C2 + [H]; 370.5
- carbamoyl: NC(=O)c1cccc2cc(S)[nH]c12; NC(=O)c1cccc2c1[N]C(S)=C2 + [H]; 373.0
- phenyl: Sc1cc2cccc(-c3ccccc3)c2[nH]1; SC1=Cc2cccc(-c3ccccc3)c2[N]1 + [H]; 375.3
- mercapto: Sc1cc2cccc(S)c2[nH]1; SC1=Cc2cccc(S)c2[N]1 + [H]; 375.9
- acetoxy: CC(=O)Oc1cccc2cc(S)[nH]c12; CC(=O)Oc1cccc2c1[N]C(S)=C2 + [H]; 375.9
- cyano: N#Cc1cccc2cc(S)[nH]c12; N#Cc1cccc2c1[N]C(S)=C2 + [H]; 384.6
- hydroxymethyl: OCc1cccc2cc(S)[nH]c12; OCc1cccc2c1[N]C(S)=C2 + [H]; 386.5
- trifluoromethyl: FC(F)(F)c1cccc2cc(S)[nH]c12; FC(F)(F)c1cccc2c1[N]C(S)=C2 + [H]; 390.7
- methylsulfonyl: CS(=O)(=O)c1cccc2cc(S)[nH]c12; CS(=O)(=O)c1cccc2c1[N]C(S)=C2 + [H]; 393.0
- formyl: O=Cc1cccc2cc(S)[nH]c12; O=Cc1cccc2c1[N]C(S)=C2 + [H]; 393.9
- acetyl: CC(=O)c1cccc2cc(S)[nH]c12; CC(=O)c1cccc2c1[N]C(S)=C2 + [H]; 394.7
- methoxycarbonyl: COC(=O)c1cccc2cc(S)[nH]c12; COC(=O)c1cccc2c1[N]C(S)=C2 + [H]; 405.5
- carboxy: O=C(O)c1cccc2cc(S)[nH]c12; O=C(O)c1cccc2c1[N]C(S)=C2 + [H]; 406.1
- nitro: O=[N+]([O-])c1cccc2cc(S)[nH]c12; O=[N+]([O-])c1cccc2c1[N]C(S)=C2 + [H]; 410.1

Hydrogenation of the C=O bond with [H][H]

substituent: molecule; product; reaction enthalpy (kJ/mol)
- propynyl: CC#CCC(=O)CCOC; CC#CCC(O)CCOC; -74.1
- 4-(trifluoromethyl)phenyl: COCCC(=O)Cc1ccc(C(F)(F)F)cc1; COCCC(O)Cc1ccc(C(F)(F)F)cc1; -71.2
- oxiranyl: COCCC(=O)CC1CO1; COCCC(O)CC1CO1; -69.9
- 4-methylphenyl: COCCC(=O)Cc1ccc(C)cc1; COCCC(O)Cc1ccc(C)cc1; -66.1
- H: COCCC(C)=O; COCCC(C)O; -65.4
- hydroxy: COCCC(=O)CO; COCCC(O)CO; -65.2
- methyl: CCC(=O)CCOC; CCC(O)CCOC; -63.5
- hydroxymethyl: COCCC(=O)CCO; COCCC(O)CCO; -61.7